A distorted molecule, calculated positions (bohr) and forces (hartree/bohr, ±0.00018). Atoms in the order of the SMILES, hydrogens last

COc1ccc(C/C=C\CO)cc1

Energy above the relaxed shape: 0.0137 hartree

atom x y z Fx Fy Fz
C1 -7.904 1.494 0.641 -0.0299 -0.0033 -0.0158
O2 -6.051 0.684 2.316 0.0068 -0.0016 0.0077
C3 -3.595 0.986 1.604 -0.0196 -0.0015 -0.0040
C4 -1.831 0.134 3.310 0.0559 0.0110 -0.0289
C5 0.790 0.347 2.673 -0.0536 0.0230 -0.0306
C6 1.601 1.496 0.372 -0.0410 -0.0155 0.0177
C7 4.306 1.715 -0.258 0.0154 0.0045 -0.0153
C8 5.764 -0.710 0.163 0.0120 0.0208 0.0125
C9 5.289 -2.887 -0.948 0.0103 -0.0247 0.0012
C10 3.236 -3.406 -2.758 -0.0247 0.0233 0.0111
O11 1.152 -4.622 -1.579 -0.0099 -0.0017 0.0110
C12 -0.304 2.284 -1.279 -0.0116 -0.0106 0.0294
C13 -2.898 2.015 -0.681 0.0166 0.0129 -0.0207
H14 -7.847 3.547 0.258 0.0039 -0.0083 0.0011
H15 -7.857 0.423 -1.196 0.0015 0.0105 0.0160
H16 -9.748 1.087 1.569 0.0145 0.0023 -0.0069
H17 -2.435 -0.656 5.012 -0.0064 -0.0115 0.0244
H18 2.100 -0.250 3.971 0.0310 -0.0158 0.0287
H19 5.102 3.236 0.876 0.0048 -0.0005 0.0003
H20 4.498 2.316 -2.262 -0.0008 -0.0025 0.0112
H21 7.336 -0.624 1.502 -0.0055 -0.0003 -0.0035
H22 6.412 -4.531 -0.427 -0.0001 0.0037 0.0004
H23 3.797 -4.691 -4.176 0.0089 -0.0107 -0.0181
H24 2.566 -1.626 -3.592 0.0039 -0.0046 -0.0042
H25 0.449 -3.527 -0.278 0.0077 -0.0041 -0.0093
H26 0.249 3.158 -2.973 0.0029 0.0089 -0.0225
H27 -4.300 2.688 -2.044 0.0068 -0.0041 0.0073